Bond dissociation enthalpy by substituent (calculated, gas phase, 298.15 K, ±0.6 kcal/mol)

substituent    molecule                        product                               bond dissociation enthalpy (kcal/mol)
dimethylamino  CC(=O)CCC(C(=O)O)N(C)C          CC(=O)CCC([C]=O)N(C)C + [OH]          106.7
isopropyl      CC(=O)CCC(C(=O)O)C(C)C          CC(=O)CCC([C]=O)C(C)C + [OH]          108.8
methyl         CC(=O)CCC(C)C(=O)O              CC(=O)CCC(C)[C]=O + [OH]              109.2
phenyl         CC(=O)CCC(C(=O)O)c1ccccc1       CC(=O)CCC([C]=O)c1ccccc1 + [OH]       109.4
H              CC(=O)CCCC(=O)O                 CC(=O)CCC[C]=O + [OH]                 109.5
4-cyanophenyl  CC(=O)CCC(C(=O)O)c1ccc(C#N)cc1  CC(=O)CCC([C]=O)c1ccc(C#N)cc1 + [OH]  109.8
aminomethyl    CC(=O)CCC(CN)C(=O)O             CC(=O)CCC([C]=O)CN + [OH]             111.9

substituent      molecule                              product                                       bond dissociation enthalpy (kcal/mol)
hydroxymethyl    OCc1nc2ccc(C(F)(F)F)cc2[nH]1          OCc1nc2[c]cc(C(F)(F)F)cc2[nH]1 + [H]          114.9
aminomethyl      NCc1nc2ccc(C(F)(F)F)cc2[nH]1          NCc1nc2[c]cc(C(F)(F)F)cc2[nH]1 + [H]          115.0
dimethylamino    CN(C)c1nc2ccc(C(F)(F)F)cc2[nH]1       CN(C)c1nc2[c]cc(C(F)(F)F)cc2[nH]1 + [H]       115.0
tert-butyl       CC(C)(C)c1nc2ccc(C(F)(F)F)cc2[nH]1    CC(C)(C)c1nc2[c]cc(C(F)(F)F)cc2[nH]1 + [H]    115.0
isopropyl        CC(C)c1nc2ccc(C(F)(F)F)cc2[nH]1       CC(C)c1nc2[c]cc(C(F)(F)F)cc2[nH]1 + [H]       115.0
ethyl            CCc1nc2ccc(C(F)(F)F)cc2[nH]1          CCc1nc2[c]cc(C(F)(F)F)cc2[nH]1 + [H]          115.0
cyclopropyl      FC(F)(F)c1ccc2nc(C3CC3)[nH]c2c1       FC(F)(F)c1c[c]c2nc(C3CC3)[nH]c2c1 + [H]       115.0
acetamido        CC(=O)Nc1nc2ccc(C(F)(F)F)cc2[nH]1     CC(=O)Nc1nc2[c]cc(C(F)(F)F)cc2[nH]1 + [H]     115.0
amino            Nc1nc2ccc(C(F)(F)F)cc2[nH]1           Nc1nc2[c]cc(C(F)(F)F)cc2[nH]1 + [H]           115.0
vinyl            C=Cc1nc2ccc(C(F)(F)F)cc2[nH]1         C=Cc1nc2[c]cc(C(F)(F)F)cc2[nH]1 + [H]         115.1
hydroxy          Oc1nc2ccc(C(F)(F)F)cc2[nH]1           Oc1nc2[c]cc(C(F)(F)F)cc2[nH]1 + [H]           115.1
H                FC(F)(F)c1ccc2nc[nH]c2c1              FC(F)(F)c1c[c]c2nc[nH]c2c1 + [H]              115.2
acetoxy          CC(=O)Oc1nc2ccc(C(F)(F)F)cc2[nH]1     CC(=O)Oc1nc2[c]cc(C(F)(F)F)cc2[nH]1 + [H]     115.2
acetyl           CC(=O)c1nc2ccc(C(F)(F)F)cc2[nH]1      CC(=O)c1nc2[c]cc(C(F)(F)F)cc2[nH]1 + [H]      115.3
bromo            FC(F)(F)c1ccc2nc(Br)[nH]c2c1          FC(F)(F)c1c[c]c2nc(Br)[nH]c2c1 + [H]          115.4
methoxycarbonyl  COC(=O)c1nc2ccc(C(F)(F)F)cc2[nH]1     COC(=O)c1nc2[c]cc(C(F)(F)F)cc2[nH]1 + [H]     115.4
chloro           FC(F)(F)c1ccc2nc(Cl)[nH]c2c1          FC(F)(F)c1c[c]c2nc(Cl)[nH]c2c1 + [H]          115.4
formyl           O=Cc1nc2ccc(C(F)(F)F)cc2[nH]1         O=Cc1nc2[c]cc(C(F)(F)F)cc2[nH]1 + [H]         115.5
methylsulfonyl   CS(=O)(=O)c1nc2ccc(C(F)(F)F)cc2[nH]1  CS(=O)(=O)c1nc2[c]cc(C(F)(F)F)cc2[nH]1 + [H]  115.5
cyano            N#Cc1nc2ccc(C(F)(F)F)cc2[nH]1         N#Cc1nc2[c]cc(C(F)(F)F)cc2[nH]1 + [H]         115.7